Geometry (calculated, gas phase, Å, at the energy minimum):

**C=C(C)C[C@@H](CO)c1ccc(C(F)(F)F)cc1, C13H15F3O**

32
C=C(C)C[C@@H](CO)c1ccc(C(F)(F)F)cc1
C -2.3010 0.5935 0.4857
H 2.1214 -0.6932 -1.8700
C 2.0807 0.8209 0.5725
C 1.4135 -0.7949 2.3676
C 1.3296 -0.4851 0.8753
C 1.4887 2.3589 -1.2754
F -4.9861 -0.9890 0.0244
H 1.0432 3.0424 -0.5653
C 2.0456 1.2135 -0.8781
C -0.1075 -0.4334 0.4183
H -2.9640 1.3601 0.8599
C -4.2102 -0.3201 -0.8428
C -0.5997 -1.3705 -0.4872
H 3.1210 0.6883 0.8864
H 2.6644 0.6626 -2.8581
H -2.2894 -2.0582 -1.6243
H 0.9454 0.0143 2.9391
H 0.0611 -2.1391 -0.8658
H 1.4664 2.6396 -2.3195
C -1.9226 -1.3312 -0.9146
H -0.0868 -2.0199 2.4605
H 1.8192 -1.3086 0.3509
H 3.6941 0.0268 -1.5675
F -4.3981 -0.8807 -2.0417
H 1.6663 1.6303 1.1774
H -0.6216 1.2881 1.6041
O 0.8428 -2.0447 2.7010
C 2.6644 0.2535 -1.8504
F -4.6904 0.9271 -0.9046
C -2.7701 -0.3455 -0.4283
C -0.9789 0.5469 0.9013
H 2.4585 -0.8524 2.6692

Rotational constants (GHz): 0.730, 0.253, 0.219

**CO[C@H]1[C@@H](C(=O)O)CCC[C@H]1NC(=O)c1cnc(Cl)cn1, C13H16ClN3O4**

37
CO[C@H]1[C@@H](C(=O)O)CCC[C@H]1NC(=O)c1cnc(Cl)cn1
C -1.7018 1.2694 1.0089
C -2.6842 -2.1910 -1.4472
C 1.5737 1.2528 -0.6517
C -2.4802 -0.7822 -0.9410
H 0.8966 0.8366 1.2000
H -3.2407 -1.0575 1.0456
C 0.4024 -2.2790 0.3313
C -0.7776 0.8640 -0.1288
Cl 7.0477 1.2591 1.4499
H -0.9510 1.5000 -0.9996
N 0.6048 1.0500 0.2595
H -1.4650 0.6606 1.8852
O -3.9688 -2.5918 -1.3680
N 5.2997 1.5203 -0.4733
H 0.2433 -2.9265 -0.5312
N 3.1319 1.0211 1.2164
C 2.9645 1.2686 -0.0874
H -0.3739 -0.8284 -1.3958
C -1.0185 -0.5883 -0.5483
O -0.7230 -1.4435 0.5470
O -1.8238 -2.8930 -1.9130
H 4.5392 0.8250 2.7230
H -3.8100 1.3203 1.4523
C 5.4471 1.2746 0.8128
C 4.3759 1.0239 1.6736
H -4.4522 -0.5193 -0.1081
H -1.5179 2.3123 1.2683
H -3.4155 1.7216 -0.2085
C -3.4174 -0.3895 0.2010
C -3.1595 1.0537 0.6194
H -2.6877 -0.1318 -1.7998
O 1.3818 1.4138 -1.8482
H 1.3102 -1.6892 0.1806
H -3.9916 -3.4798 -1.7469
H 0.5173 -2.8834 1.2270
C 4.0429 1.5165 -0.9277
H 3.8814 1.7099 -1.9775

Rotational constants (GHz): 0.720, 0.112, 0.108